Calculated enthalpies of isomers of C13H22N4O2S (gas phase, 298.15 K, machine-learned potential, ±0.9 kcal/mol)

isomer,enthalpy above the lowest of these (kcal/mol)
CNc1ncn(C=O)c1[C@@H](CO)C[C@@]1(N)CCCSC1,0.0
O=S(=O)(N[C@@H]1CC[C@@H]2CCC[C@H]2CNC1)c1ncc[nH]1,8.6
CC(C)(C)[C@@H]1NCC[C@H]1/C=C/c1nc[nH]c1S(N)(=O)=O,9.1
CS(=O)(=O)[C@@H]1CCCCC[C@@H](CNc2cncnn2)C1,27.9
Cc1nncc(S(=O)(=O)N[C@@H]2CCCCCNC2)c1C,31.7
ONc1cc(NNCC[C@@]23CCC[C@@H]2CNCO3)cs1,75.3